Calculated isomers (gas phase, 298.15 K)

C13H17BrN4O3 (±4 kJ/mol)

{"isomer": "CO[C@H]1C[C@](C=O)(NN)C[C@@H](C#Cc2cnc(O)[nH]2)[C@@H]1Br", "relative_enthalpy_kj_per_mol": 169.0}
{"isomer": "CC[C@H](CBr)c1cnn(C(=O)Oc2nnc(C(C)C)o2)c1", "relative_enthalpy_kj_per_mol": 0.0}

C8H13NOS (±2 kJ/mol)

{"isomer": "NCC[C@H](CO)c1cccs1", "relative_enthalpy_kj_per_mol": 0.0}
{"isomer": "O=C1C[C@H](C2CC2)CCN1S", "relative_enthalpy_kj_per_mol": 46.0}

C6H11N (±0.7 kJ/mol)

{"isomer": "C=CCC/C=C/N", "relative_enthalpy_kj_per_mol": 3.3}
{"isomer": "C=CCC/C=C\\N", "relative_enthalpy_kj_per_mol": 0.0}

C13H11F3O2 (±3 kJ/mol)

{"isomer": "CC(=O)CCC(=C=O)c1ccc(C(F)(F)F)cc1", "relative_enthalpy_kj_per_mol": 73.5}
{"isomer": "C#CC[C@H](Cc1ccc(C(F)(F)F)cc1)C(=O)O", "relative_enthalpy_kj_per_mol": 102.6}
{"isomer": "C=CC(=O)/C=C\\[C@H](O)c1ccc(C(F)(F)F)cc1", "relative_enthalpy_kj_per_mol": 133.8}
{"isomer": "C=C[C@H](C=O)O/C=C/c1ccc(C(F)(F)F)cc1", "relative_enthalpy_kj_per_mol": 186.5}
{"isomer": "CC#CCC(=O)[C@H](O)c1ccc(C(F)(F)F)cc1", "relative_enthalpy_kj_per_mol": 168.1}
{"isomer": "C=C/C=C(\\OC(F)(F)F)C(=O)c1ccc(C)cc1", "relative_enthalpy_kj_per_mol": 113.9}
{"isomer": "OCc1cc2ccccc2cc1COC(F)(F)F", "relative_enthalpy_kj_per_mol": 0.0}
{"isomer": "O=C(C(=O)C1CCC1)c1ccc(C(F)(F)F)cc1", "relative_enthalpy_kj_per_mol": 113.9}